Calculated reaction enthalpies from bond strengths (gas phase, 298.15 K, bond dissociation enthalpies in kJ/mol, from a machine-learned potential, ±2 kJ/mol):

CC(=O)COC(=O)C(N)Br + hydrogen ([H][H]) → NC(Br)C=O + CC(=O)CO
Broken: C-O in CC(=O)COC(=O)C(N)Br 420, H-H in hydrogen ([H][H]) 435
Formed: C-H in NC(Br)C=O 388, O-H in CC(=O)CO 451
ΔH = 855 - 839 = 16 kJ/mol